Relaxed molecules, calculated positions (Å). Atoms in no particular order

atom,x (Å),y (Å),z (Å)
C1,0.120,1.127,1.062
C2,-0.857,0.889,-0.025
C3,-1.247,-0.621,-3.185
C4,1.068,-0.674,3.475
C5,1.430,1.823,0.771
C6,-1.941,-0.420,-1.869
H7,-0.791,-1.828,-4.851
H8,-2.598,0.450,-1.922
H9,1.642,2.073,-0.257
C10,-1.324,-1.731,-3.916
H11,-0.305,1.398,2.021
H12,-2.567,-1.293,-1.664
H13,-1.546,1.705,-0.228
H14,2.991,-0.283,2.506
O15,1.472,0.695,3.594
C16,1.405,0.365,1.141
H17,-1.926,-2.572,-3.597
H18,-0.631,0.203,-3.528
C19,-0.957,-0.225,-0.752
H20,1.490,-1.337,4.219
H21,0.021,-0.816,3.239
H22,1.614,-0.332,0.340
C23,1.930,-0.057,2.469
H24,1.792,2.517,1.514
H25,-0.284,-1.054,-0.558

Bonds of each atom but hydrogen, with their lengths:
C1: C2 1.481, C5 1.512, H11 1.083, C16 1.496
C2: C1 1.481, H13 1.087, C19 1.334
C3: C6 1.501, C10 1.331, H18 1.084
C4: O15 1.432, H20 1.082, H21 1.083, C23 1.461
C5: C1 1.512, H9 1.079, C16 1.504, H24 1.079
C6: C3 1.501, H8 1.091, H12 1.094, C19 1.501
C10: C3 1.331, H7 1.081, H17 1.082
O15: C4 1.432, C23 1.429
C16: C1 1.496, C5 1.504, H22 1.082, C23 1.489
C19: C2 1.334, C6 1.501, H25 1.085
C23: C4 1.461, H14 1.085, O15 1.429, C16 1.489

Double bonds: C2=C19, C3=C10

C19=C2 E: C6 and C1 on opposite sides

SMILES: C=CC/C=C/[C@@H]1C[C@H]1[C@@H]1CO1

Atoms in the order of the SMILES: C10, C3, C6, C19, C2, C1, C5, C16, C23, C4, O15

atom,x (Å),y (Å),z (Å)
H1,-1.227,-1.281,1.536
C2,-0.236,-1.630,1.787
S3,2.335,-1.322,2.516
O4,-0.281,1.114,-1.827
H5,-0.514,-0.547,-3.045
H6,-0.169,-0.604,-0.675
H7,-1.638,0.361,-0.475
C8,0.675,0.668,1.574
H9,3.096,-0.492,1.796
H10,0.081,2.258,0.358
C11,0.779,-0.762,1.883
C12,-0.550,0.422,-0.626
C13,0.090,1.182,0.485
C14,-0.885,0.477,-2.929
H15,-1.973,0.443,-2.818
H16,-0.099,-2.683,1.992
H17,1.144,1.343,2.280
H18,-0.631,1.051,-3.814

Bonds of each atom but hydrogen, with their lengths:
C2: H1 1.080, C11 1.339, H16 1.081
S3: H9 1.337, C11 1.771
O4: C12 1.412, C14 1.409
C8: C11 1.467, C13 1.339, H17 1.084
C11: C2 1.339, S3 1.771, C8 1.467
C12: O4 1.412, H6 1.096, H7 1.100, C13 1.490
C13: C8 1.339, H10 1.084, C12 1.490
C14: O4 1.409, H5 1.095, H15 1.094, H18 1.085

Double bonds: C2=C11, C8=C13

C8=C13 Z: C11 and C12 on the same side

SMILES: C=C(S)/C=C\COC

Atoms in the order of the SMILES: C2, C11, S3, C8, C13, C12, O4, C14